# Reaction thermochemistry (computed, isolated molecules, 298.15 K, ±0.8 kcal/mol)

reaction	type	ΔH (kcal/mol)
CC + CCCC(N)CC(C)C -> CCCC(N)CC(C)(C)C + C	reverse of the exchange of groups with methane	-3.1
CC(O)(O)c1cccc(S(=O)(=O)NCS)c1 -> CC(=O)c1cccc(S(=O)(=O)NCS)c1 + O	reverse of the hydration of the carbonyl group	3.2
OB(O)OC(c1nnn[nH]1)c1ncccc1Cl + Cl -> OB(O)OC(c1ccccn1)c1nnn[nH]1 + ClCl	reverse of the chlorination of the aromatic ring	25.9